**Bonds broken and formed (computed, gas phase, 298.15 K, bond dissociation enthalpies in kJ/mol, machine-learned potential, ±2 kJ/mol)**

COC(=O)CC=CCC(C)C + water (O) -> methanol (CO) + CCCC=CCC(=O)OC; broken C-C in COC(=O)CC=CCC(C)C 371.7, O-H in water (O) 496.4; formed C-O in methanol (CO) 384.1, C-H in CCCC=CCC(=O)OC 413.7; ΔH 868.1 - 797.8 = 70.3 kJ/mol

COC(=O)CC=CCCl + hydrogen peroxide (OO) -> COC(=O)O + OCC=CCCl; broken C-C in COC(=O)CC=CCCl 327.8, O-O in hydrogen peroxide (OO) 209.5; formed C-O in COC(=O)O 468.3, C-O in OCC=CCCl 330.0; ΔH 537.3 - 798.3 = -261.0 kJ/mol